Calculated forces (±0.009 eV/Å), one bond to hydrogen stretched or pressed. Atoms in the order of the SMILES, hydrogens last

molecule                      bond    relaxed length (Å)  length (Å)  force on H, away from its neighbour (eV/Å)  energy above the relaxed shape (eV)
NC[SiH2]OCc1ccc(C(F)(F)F)cc1  N1–H17  1.011               1.214       -4.691                                      0.590
CC(=O)OCOC(=N)CCF             C1–H12  1.087               1.413       -4.582                                      1.008
[SiH3]/C=C\OC[SiH3]           Si1–H9  1.476               1.624       -1.932                                      0.159